Bond dissociation enthalpy by substituent, computed (gas phase, 298.15 K, from a machine-learned potential, ±0.5 kcal/mol)

| substituent | molecule | product | bond dissociation enthalpy (kcal/mol) |
| --- | --- | --- | --- |
| ethyl | CCCOC(=O)NCCN | CCCOC([NH])=O + [CH2]CN | 97.7 |
| ethynyl | C#CCOC(=O)NCCN | C#CCOC([NH])=O + [CH2]CN | 98.0 |
| vinyl | C=CCOC(=O)NCCN | C=CCOC([NH])=O + [CH2]CN | 98.0 |
| formyl | NCCNC(=O)OCC=O | [CH2]CN + [NH]C(=O)OCC=O | 98.0 |
| hydroxymethyl | NCCNC(=O)OCCO | [CH2]CN + [NH]C(=O)OCCO | 98.7 |
| carbamoyl | NCCNC(=O)OCC(N)=O | [CH2]CN + [NH]C(=O)OCC(N)=O | 99.3 |
| carboxy | NCCNC(=O)OCC(=O)O | [CH2]CN + [NH]C(=O)OCC(=O)O | 99.3 |
| fluoro | NCCNC(=O)OCF | [CH2]CN + [NH]C(=O)OCF | 100.0 |